# Calculated isomers (gas phase, 298.15 K, ±1.1 kJ/mol)

## C5H6ClF3O

isomer                         enthalpy above the lowest of these (kJ/mol)
FC(F)(F)[C@@H]1CO[C@@H](Cl)C1  0
FC(F)(F)[C@@H]1CO[C@H](Cl)C1   6

## C10H10BNO5

isomer                            enthalpy above the lowest of these (kJ/mol)
C=Cc1c(/C=N/O)ccc(B(O)O)c1C(=O)O  0
C=Cc1c(/C=N\O)ccc(B(O)O)c1C(=O)O  19

## C12H10N2O2

isomer                              enthalpy above the lowest of these (kJ/mol)
N#Cc1ccc(CC(=O)/N=C\[C@@H]2CO2)cc1  0
N#Cc1ccc(CC(=O)/N=C/[C@@H]2CO2)cc1  1